Tautomers, computed (isolated molecules, 298.15 K, ±1.5 to 4 kJ/mol)

tautomer A: tautomer B; ΔH (A to B) (kJ/mol); ΔG (A to B) (kJ/mol)
- Nc1cccc(C(O)=CC2CC2)c1: Nc1cccc(C(=O)CC2CC2)c1; -38; -39
- N#Cc1ccc(Nc2cccn2C(=O)Nc2cnc[nH]2)cc1: N#Cc1ccc(Nc2cccn2C(=O)Nc2c[nH]cn2)cc1; -14; -14
- N#Cc1ccc(Nc2cccn2C(O)=Nc2c[nH]cn2)cc1: N#Cc1ccc(Nc2cccn2C(=O)Nc2c[nH]cn2)cc1; -28; -30
- N#Cc1ccc(Nc2cccn2C(O)=Nc2cnc[nH]2)cc1: N#Cc1ccc(Nc2cccn2C(=O)Nc2c[nH]cn2)cc1; -72; -72
- N#Cc1ccc(N=C2CC=CN2C(O)=Nc2c[nH]cn2)cc1: N#Cc1ccc(Nc2cccn2C(=O)Nc2c[nH]cn2)cc1; -73; -73
- C=C(O)c1ccc(C)o1: CC(=O)c1ccc(C)o1; -52; -54
- C=C1C=CC(C(=C)O)O1: CC(=O)c1ccc(C)o1; -126; -129
- C=c1ccc(=C(C)O)o1: CC(=O)c1ccc(C)o1; -85; -89
- C=C1C=CC(C(C)=O)O1: CC(=O)c1ccc(C)o1; -77; -79
- N=C(O)c1ncon1: NC(=O)c1ncon1; -47; -49